## Conformers, computed (gas phase, atoms numbered as in the SMILES, hydrogens last, ±0.4 kJ/mol)

### C[C@@H]1CC[C@@H](C(=O)O)CC1

conformer: shape | ΔE (kJ/mol)
- 1: C4-C5-C6-O7 15°; C5-C6-O8-H20 -178°; C1 on C2 equatorial; C6 on C5 equatorial | 0.00
- 2: C4-C5-C6-O7 -118°; C5-C6-O8-H20 -180°; C1 on C2 equatorial; C6 on C5 equatorial | 2.51
- 3: C4-C5-C6-O7 19°; C5-C6-O8-H20 2°; C1 on C2 equatorial; C6 on C5 equatorial | 20.60
- 4: C4-C5-C6-O7 -117°; C5-C6-O8-H20 0°; C1 on C2 equatorial; C6 on C5 equatorial | 23.76
- 5: C4-C5-C6-O7 112°; C5-C6-O8-H20 178° | 24.90

### O=S(=O)(N[C@H]1C[C@H]2C[C@H]3CN[C@H]3[C@@H]2C1)[C@@H]1CCCCCCS1

- 1: O1-S2-N4-C5 -173°; S2-N4-C5-C6 150°; O1-S2-C15-C16 69° | 0.00
- 2: O1-S2-N4-C5 -91°; S2-N4-C5-C6 68°; O1-S2-C15-C16 66° | 7.16
- 3: O1-S2-N4-C5 -100°; S2-N4-C5-C6 69°; O1-S2-C15-C16 69° | 10.60
- 4: O1-S2-N4-C5 -10°; S2-N4-C5-C6 96°; O1-S2-C15-C16 -172° | 11.36
- 5: O1-S2-N4-C5 -137°; S2-N4-C5-C6 76°; O1-S2-C15-C16 -169° | 13.82

### O=S(=O)(N[C@H]1C[C@H]2C[C@@H]3CN[C@@H]3[C@H]2C1)[C@@H]1CCCCCCS1

- 1: O1-S2-N4-C5 145°; S2-N4-C5-C6 153°; O1-S2-C15-C16 -54° | 0.00
- 2: O1-S2-N4-C5 10°; S2-N4-C5-C6 155°; O1-S2-C15-C16 67° | 10.55
- 3: O1-S2-N4-C5 -89°; S2-N4-C5-C6 153°; O1-S2-C15-C16 65° | 18.04
- 4: O1-S2-N4-C5 0°; S2-N4-C5-C6 163°; O1-S2-C15-C16 -45° | 18.78
- 5: O1-S2-N4-C5 112°; S2-N4-C5-C6 173°; O1-S2-C15-C16 -170° | 21.70

### COc1nc2c(C(F)(F)C(F)(F)F)c(S(N)(=O)=O)ccc2[nH]1

- 1: C1-O2-C3-N4 0°; C5-C6-C7-F8 -158°; C6-C7-C10-F11 -64°; C6-C14-S15-N16 -71°; C14-S15-N16-H26 -70° | 0.00
- 2: C1-O2-C3-N4 0°; C5-C6-C7-F8 -158°; C6-C7-C10-F11 -64°; C6-C14-S15-N16 -71°; C14-S15-N16-H26 -130° | 0.36
- 3: C1-O2-C3-N4 0°; C5-C6-C7-F8 44°; C6-C7-C10-F11 -59°; C6-C14-S15-N16 -59°; C14-S15-N16-H26 105° | 4.00
- 4: C1-O2-C3-N4 0°; C5-C6-C7-F8 40°; C6-C7-C10-F11 64°; C6-C14-S15-N16 -171°; C14-S15-N16-H26 113° | 13.54

### O=C(CCO)[C@H](O)c1ccc(F)cc1

- 1: O1-C2-C3-C4 -3°; C2-C3-C4-O5 -63°; C3-C4-O5-H19 71°; O1-C2-C6-O7 0°; C2-C6-O7-H21 4°; hydrogen bond O5-H···O1 2.25 Å; hydrogen bond O7-H···O1 1.97 Å | 0.00
- 2: O1-C2-C3-C4 -11°; C2-C3-C4-O5 66°; C3-C4-O5-H19 -66°; O1-C2-C6-O7 -2°; C2-C6-O7-H21 6°; hydrogen bond O5-H···O1 2.18 Å; hydrogen bond O7-H···O1 1.97 Å | 0.18
- 3: O1-C2-C3-C4 -69°; C2-C3-C4-O5 -64°; C3-C4-O5-H19 172°; O1-C2-C6-O7 3°; C2-C6-O7-H21 2°; hydrogen bond O7-H···O1 1.97 Å | 5.90
- 4: O1-C2-C3-C4 -8°; C2-C3-C4-O5 180°; C3-C4-O5-H19 -178°; O1-C2-C6-O7 0°; C2-C6-O7-H21 3°; hydrogen bond O7-H···O1 1.96 Å | 8.63

### CN1CCO[C@H](C(=O)O)C1

- 1: O5-C6-C7-O8 -177°; C6-C7-O9-H19 -1°; C1 on N2 equatorial; C7 on C6 equatorial; hydrogen bond O9-H···O5 1.90 Å | 0.00
- 2: O5-C6-C7-O8 0°; C6-C7-O9-H19 -179°; C1 on N2 equatorial; C7 on C6 axial | 6.42
- 3: O5-C6-C7-O8 -174°; C6-C7-O9-H19 178°; C1 on N2 equatorial; C7 on C6 axial | 8.55
- 4: O5-C6-C7-O8 -157°; C6-C7-O9-H19 178°; C1 on N2 equatorial; C7 on C6 equatorial | 9.86
- 5: O5-C6-C7-O8 -7°; C6-C7-O9-H19 179°; C1 on N2 equatorial; C7 on C6 equatorial | 10.39